## Bonds broken and formed (computed, gas phase, 298.15 K, bond dissociation enthalpies in kcal/mol, ±0.6 kcal/mol)

COc1cc2ccc(SC)cc2o1 + chlorine, ClCl -> hydrogen chloride, Cl + COc1cc2ccc(SC)c(Cl)c2o1
Broken: H-C in COc1cc2ccc(SC)cc2o1 114.3, Cl-Cl in chlorine, ClCl 57.8
Formed: H-Cl in hydrogen chloride, Cl 103.0, C-Cl in COc1cc2ccc(SC)c(Cl)c2o1 96.2
ΔH = 172.1 - 199.2 = -27.1 kcal/mol